Calculated conformers (isolated molecules, atoms numbered as in the SMILES, hydrogens last, ±0.1 kcal/mol):

**CC(=O)CCc1cccc(CC(=O)O)c1**

conformer,shape,energy above the lowest (kcal/mol)
1,C1-C2-C4-C5 127°; C2-C4-C5-C6 -63°; C4-C5-C6-C7 101°; C9-C10-C11-C12 -97°; C10-C11-C12-O13 -85°,0.00
2,C1-C2-C4-C5 179°; C2-C4-C5-C6 -178°; C4-C5-C6-C7 -94°; C9-C10-C11-C12 115°; C10-C11-C12-O13 15°,0.24
3,C1-C2-C4-C5 178°; C2-C4-C5-C6 -180°; C4-C5-C6-C7 -94°; C9-C10-C11-C12 113°; C10-C11-C12-O13 18°,0.25
4,C1-C2-C4-C5 -118°; C2-C4-C5-C6 62°; C4-C5-C6-C7 -94°; C9-C10-C11-C12 -105°; C10-C11-C12-O13 -88°,0.28
5,C1-C2-C4-C5 -179°; C2-C4-C5-C6 -178°; C4-C5-C6-C7 -91°; C9-C10-C11-C12 -92°; C10-C11-C12-O13 101°,0.49

**CC(=O)CCc1cccc(OC(C)=O)c1**

conformer,shape,energy above the lowest (kcal/mol)
1,C1-C2-C4-C5 -115°; C2-C4-C5-C6 59°; C4-C5-C6-C7 -105°; C9-C10-O11-C12 117°; C10-O11-C12-C13 -179°,0.00
2,C1-C2-C4-C5 138°; C2-C4-C5-C6 -64°; C4-C5-C6-C7 104°; C9-C10-O11-C12 -118°; C10-O11-C12-C13 -180°,0.11
3,C1-C2-C4-C5 -176°; C2-C4-C5-C6 179°; C4-C5-C6-C7 100°; C9-C10-O11-C12 -122°; C10-O11-C12-C13 -180°,0.56
4,C1-C2-C4-C5 160°; C2-C4-C5-C6 -74°; C4-C5-C6-C7 -86°; C9-C10-O11-C12 -69°; C10-O11-C12-C13 179°,0.64
5,C1-C2-C4-C5 -180°; C2-C4-C5-C6 179°; C4-C5-C6-C7 -87°; C9-C10-O11-C12 -63°; C10-O11-C12-C13 180°,1.10

**CC(=O)Cc1cccc(C2CC2)c1**

conformer,shape,energy above the lowest (kcal/mol)
1,C1-C2-C4-C5 77°; C2-C4-C5-C6 -113°; C8-C9-C10-C11 -143°,0.00
2,C1-C2-C4-C5 -62°; C2-C4-C5-C6 -68°; C8-C9-C10-C11 144°,0.36
3,C1-C2-C4-C5 -61°; C2-C4-C5-C6 111°; C8-C9-C10-C11 -125°,1.31
4,C1-C2-C4-C5 -62°; C2-C4-C5-C6 -69°; C8-C9-C10-C11 125°,1.33
5,C1-C2-C4-C5 -61°; C2-C4-C5-C6 111°; C8-C9-C10-C11 128°,1.35